## Vibrations of C[C@@H]([C@H]1CCCC[C@H]1C(F)F)[C@@H]1CCC[C@H]1S(N)(=O)=O, C14H25F2NO2S (computed, gas phase, harmonic)

Harmonic vibrations (cm^-1): 31, 39, 49, 57, 66, 114, 138, 158, 163, 170, 188, 194, 218, 227, 253, 266, 293, 316, 323, 342, 366, 382, 387, 440, 449, 474, 481, 502, 512, 545, 565, 575, 611, 628, 655, 674, 732, 804, 832, 859, 870, 873, 884, 913, 925, 928, 935, 941, 963, 980, 990, 1012, 1039, 1051, 1062, 1076, 1086, 1088, 1094, 1112, 1116, 1124, 1134, 1152, 1163, 1174, 1177, 1191, 1206, 1235, 1248, 1266, 1268, 1279, 1281, 1307, 1312, 1326, 1333, 1336, 1343, 1350, 1357, 1361, 1373, 1382, 1388, 1392, 1395, 1398, 1398, 1417, 1420, 1458, 1493, 1495, 1497, 1497, 1501, 1508, 1513, 1514, 1529, 1595, 3007, 3020, 3026, 3032, 3033, 3040, 3041, 3050, 3053, 3067, 3067, 3076, 3077, 3083, 3086, 3100, 3102, 3104, 3111, 3113, 3120, 3123, 3145, 3534, 3644
Zero-point energy: 10.660 eV
Entropy at 298.15 K (vibrations below 60 cm^-1 counted as 60): 604.2 J/(mol K)
Rotational constants (GHz): 0.533, 0.201, 0.165